Computed reaction enthalpies from bond strengths (gas phase, 298.15 K, bond dissociation enthalpies in kcal/mol, machine-learned potential, ±0.5 kcal/mol):

CC(CC=O)CC(C)(C)C + hydrogen sulfide (S) -> CC(S)CC=O + neopentane (CC(C)(C)C); broken C-C in CC(CC=O)CC(C)(C)C 85.6, S-H in hydrogen sulfide (S) 90.9; formed C-S in CC(S)CC=O 74.2, C-H in neopentane (CC(C)(C)C) 102.5; ΔH 176.5 - 176.7 = -0.2 kcal/mol

CC(=O)Oc1cc(C=O)on1 + ammonia (N) -> formamide (NC=O) + CC(=O)Oc1ccon1; broken C-C in CC(=O)Oc1cc(C=O)on1 101.8, N-H in ammonia (N) 107.2; formed C-N in formamide (NC=O) 99.4, C-H in CC(=O)Oc1ccon1 118.6; ΔH 209.0 - 218.0 = -9.0 kcal/mol

O=C(CF)OCCO + hydrogen fluoride (F) -> fluorine (FF) + CC(=O)OCCO; broken F-C in O=C(CF)OCCO 104.3, F-H in hydrogen fluoride (F) 136.3; formed F-F in fluorine (FF) 38.3, C-H in CC(=O)OCCO 98.6; ΔH 240.6 - 136.9 = 103.7 kcal/mol

CS(=O)(=O)c1nc(C(F)(F)F)c[nH]1 + hydrogen ([H][H]) -> CS(=O)(=O)c1ncc[nH]1 + fluoroform (FC(F)F); broken C-C in CS(=O)(=O)c1nc(C(F)(F)F)c[nH]1 114.4, H-H in hydrogen ([H][H]) 104.1; formed C-H in CS(=O)(=O)c1ncc[nH]1 116.6, C-H in fluoroform (FC(F)F) 106.6; ΔH 218.5 - 223.2 = -4.7 kcal/mol

N=CC=CC1CC1 + hydrogen peroxide (OO) -> N=C(O)C=CC1CC1 + water (O); broken C-H in N=CC=CC1CC1 94.6, O-O in hydrogen peroxide (OO) 50.1; formed C-O in N=C(O)C=CC1CC1 104.9, H-O in water (O) 118.6; ΔH 144.7 - 223.5 = -78.8 kcal/mol